Calculated geometry (isolated molecules, Å, at the energy minimum)

39
C13H16N8O2
C -0.415 2.293 0.149
C 0.188 1.091 4.153
H -2.234 -0.759 -3.429
H 0.308 0.803 5.189
N 2.397 -3.753 2.292
N -0.595 2.137 3.886
C 1.709 -1.768 2.864
C 0.712 0.752 1.832
H 1.576 0.791 -2.814
C 0.842 0.385 3.158
C -0.745 2.486 2.607
O 1.683 -0.649 3.578
H -0.768 -2.259 -0.112
C -0.343 1.683 -2.225
N 0.019 1.474 -0.831
H -1.045 -2.886 -1.756
H 0.425 1.058 -4.130
H 1.110 -1.884 -1.779
H -1.392 3.324 2.393
N 0.329 -1.258 -1.626
H 0.046 -1.276 -3.745
N -1.953 -1.052 -1.371
C -1.623 -0.352 -2.624
C -0.865 -1.985 -1.159
N 0.969 -2.146 1.853
N 2.594 -2.730 3.154
C -0.121 1.828 1.547
H 1.235 0.205 1.062
C -0.106 -0.621 -2.883
H -2.081 1.582 -3.488
C 0.521 0.761 -3.084
N 1.433 -3.391 1.526
H -1.950 -0.381 -0.613
H 0.335 0.532 -0.626
C -1.760 1.174 -2.528
O -1.019 3.336 -0.056
H -0.228 2.739 -2.453
H -2.485 1.487 -1.777
H 3.298 -2.769 3.869
SMILES: O=C(N[C@H]1C[C@H]2NCN[C@H]2C1)c1cncc(Oc2nnn[nH]2)c1